## Bond dissociation enthalpies, calculated (gas phase, 298.15 K, some bonds left out, ±0.5 kcal/mol)

### CC(=O)OC1CCCCC1C(C)(C)C

bond	radicals formed	bond dissociation enthalpy (kcal/mol)
C-H	[CH2]C(C)(C)C1CCCCC1OC(C)=O + [H]	101.8
C-H	CC(=O)O[C]1CCCCC1C(C)(C)C + [H]	99.8
C-H	CC(=O)OC1[CH]CCCC1C(C)(C)C + [H]	99.7
C-O	C[C]=O + CC(C)(C)C1CCCCC1[O]	99.7
C-H	CC(=O)OC1CC[CH]CC1C(C)(C)C + [H]	99.2
C-H	CC(=O)OC1C[CH]CCC1C(C)(C)C + [H]	99.2
C-H	CC(=O)OC1CCC[CH]C1C(C)(C)C + [H]	99.0
C-H	[CH2]C(=O)OC1CCCCC1C(C)(C)C + [H]	98.5
C-H	CC(=O)OC1CCCC[C]1C(C)(C)C + [H]	96.5
C-C	[CH3] + CC(C)(C)C1CCCCC1O[C]=O	93.5
C-O	CC([O])=O + CC(C)(C)C1[CH]CCCC1	89.4
C-C	C[C](C)C1CCCCC1OC(C)=O + [CH3]	83.9
C-C	CC(=O)OC1[CH]CCCC1 + C[C](C)C	83.2

### CP(C)CCC(N)Br

bond	radicals formed	bond dissociation enthalpy (kcal/mol)
N-H	CP(C)CCC([NH])Br + [H]	103.5
C-H	[CH2]P(C)CCC(N)Br + [H]	97.5
C-H	CP(C)CC[C](N)Br + [H]	95.1
C-H	CP(C)[CH]CC(N)Br + [H]	94.2
C-N	CP(C)CC[CH]Br + [NH2]	90.6
C-C	[CH2]CP(C)C + N[CH]Br	87.4
C-P	[CH3] + C[P]CCC(N)Br	74.4
C-P	C[P]C + [CH2]CC(N)Br	72.7
C-Br	CP(C)CC[CH]N + [Br]	69.4

### CS(=O)(=O)N1CCC(S)CC1

bond	radicals formed	bond dissociation enthalpy (kcal/mol)
C-H	[CH2]S(=O)(=O)N1CCC(S)CC1 + [H]	103.5
C-H	CS(=O)(=O)N1C[CH]C(S)CC1 + [H]	101.6
C-H	CS(=O)(=O)N1[CH]CC(S)CC1 + [H]	94.6
C-H	CS(=O)(=O)N1CC[C](S)CC1 + [H]	93.5
S-H	CS(=O)(=O)N1CCC([S])CC1 + [H]	87.6
C-S	CS(=O)(=O)N1CC[CH]CC1 + [SH]	74.7
C-S	[CH3] + O=[S](=O)N1CCC(S)CC1	73.7
N-S	C[S](=O)=O + SC1CC[N]CC1	72.6

### O=CCN=CCCl

bond	radicals formed	bond dissociation enthalpy (kcal/mol)
C-H	O=CCN=[C]CCl + [H]	99.7
C-H	O=[C]CN=CCCl + [H]	89.9
C-C	[CH]=NCC=O + [CH2]Cl	87.9
C-H	O=CCN=C[CH]Cl + [H]	86.7
C-H	O=C[CH]N=CCCl + [H]	80.8
C-Cl	[CH2]C=NCC=O + [Cl]	71.5
C-C	[CH]=O + [CH2]N=CCCl	69.8
C-N	[CH2]C=O + [N]=CCCl	68.0

### CCC(N)C(=O)OCC(=O)OC

bond	radicals formed	bond dissociation enthalpy (kcal/mol)
C-O	CCC(N)[C]=O + COC(=O)C[O]	101.8
C-H	[CH2]CC(N)C(=O)OCC(=O)OC + [H]	101.2
N-H	CCC([NH])C(=O)OCC(=O)OC + [H]	101.0
C-O	CCC(N)C(=O)OC[C]=O + C[O]	100.8
C-H	[CH2]OC(=O)COC(=O)C(N)CC + [H]	100.0
C-H	C[CH]C(N)C(=O)OCC(=O)OC + [H]	99.7
C-H	CCC(N)C(=O)O[CH]C(=O)OC + [H]	94.3
C-C	[CH2]OC(=O)C(N)CC + CO[C]=O	91.6
C-C	[CH3] + [CH2]C(N)C(=O)OCC(=O)OC	90.8
C-O	CCC(N)C(=O)OCC([O])=O + [CH3]	89.9
C-C	CC[CH]N + COC(=O)CO[C]=O	89.2
C-N	CC[CH]C(=O)OCC(=O)OC + [NH2]	80.9
C-H	CC[C](N)C(=O)OCC(=O)OC + [H]	80.3
C-C	[CH2]C + COC(=O)COC(=O)[CH]N	70.7

### C=C=CCCCO

bond	radicals formed	bond dissociation enthalpy (kcal/mol)
O-H	C=C=CCCC[O] + [H]	105.1
C-H	C=C=CC[CH]CO + [H]	100.0
C-H	C=C=CCC[CH]O + [H]	95.6
C-O	[CH2]CCC=C=C + [OH]	94.4
C-H	[CH]=C=CCCCO + [H]	89.4
C-H	C=C=[C]CCCO + [H]	88.0
C-C	[CH2]CC=C=C + [CH2]O	87.2
C-H	C=C=C[CH]CCO + [H]	86.5
C-C	[CH]=C=C + [CH2]CCO	80.0
C-C	[CH2]C=C=C + [CH2]CO	77.2